## Enthalpies of homolysis, calculated (isolated molecules, 298.15 K, ±0.5 kcal/mol)

### OCc1ncccc1S

{"bond": "C-H", "radicals_formed": "OCc1nc[c]cc1S + [H] (hydrogen atom)", "enthalpy_of_homolysis_kcal_per_mol": 113.9}
{"bond": "C-H", "radicals_formed": "OCc1ncc[c]c1S + [H] (hydrogen atom)", "enthalpy_of_homolysis_kcal_per_mol": 112.4}
{"bond": "C-H", "radicals_formed": "OCc1n[c]ccc1S + [H] (hydrogen atom)", "enthalpy_of_homolysis_kcal_per_mol": 109.2}
{"bond": "O-H", "radicals_formed": "[O]Cc1ncccc1S + [H] (hydrogen atom)", "enthalpy_of_homolysis_kcal_per_mol": 107.5}
{"bond": "C-C", "radicals_formed": "[CH2]O + Sc1[c]nccc1", "enthalpy_of_homolysis_kcal_per_mol": 97.8}
{"bond": "C-S", "radicals_formed": "OCc1[c]cccn1 + [SH] (sulfanyl radical)", "enthalpy_of_homolysis_kcal_per_mol": 88.2}
{"bond": "C-O", "radicals_formed": "[OH] (hydroxyl radical) + [CH2]c1ncccc1S", "enthalpy_of_homolysis_kcal_per_mol": 84.5}
{"bond": "S-H", "radicals_formed": "OCc1ncccc1[S] + [H] (hydrogen atom)", "enthalpy_of_homolysis_kcal_per_mol": 81.1}
{"bond": "C-H", "radicals_formed": "O[CH]c1ncccc1S + [H] (hydrogen atom)", "enthalpy_of_homolysis_kcal_per_mol": 79.3}

### Oc1cccnc1O

{"bond": "C-H", "radicals_formed": "Oc1[c]ccnc1O + [H] (hydrogen atom)", "enthalpy_of_homolysis_kcal_per_mol": 114.8}
{"bond": "C-O", "radicals_formed": "Oc1[c]nccc1 + [OH] (hydroxyl radical)", "enthalpy_of_homolysis_kcal_per_mol": 114.5}
{"bond": "C-H", "radicals_formed": "Oc1c[c]cnc1O + [H] (hydrogen atom)", "enthalpy_of_homolysis_kcal_per_mol": 114.3}
{"bond": "C-O", "radicals_formed": "[OH] (hydroxyl radical) + Oc1[c]cccn1", "enthalpy_of_homolysis_kcal_per_mol": 113.6}
{"bond": "C-H", "radicals_formed": "Oc1cc[c]nc1O + [H] (hydrogen atom)", "enthalpy_of_homolysis_kcal_per_mol": 110.1}
{"bond": "O-H", "radicals_formed": "[O]c1ncccc1O + [H] (hydrogen atom)", "enthalpy_of_homolysis_kcal_per_mol": 87.1}
{"bond": "O-H", "radicals_formed": "[O]c1cccnc1O + [H] (hydrogen atom)", "enthalpy_of_homolysis_kcal_per_mol": 84.6}

### Oc1cccnc1S

{"bond": "C-H", "radicals_formed": "Oc1[c]ccnc1S + [H] (hydrogen atom)", "enthalpy_of_homolysis_kcal_per_mol": 113.5}
{"bond": "C-H", "radicals_formed": "Oc1c[c]cnc1S + [H] (hydrogen atom)", "enthalpy_of_homolysis_kcal_per_mol": 113.4}
{"bond": "C-O", "radicals_formed": "[OH] (hydroxyl radical) + Sc1[c]cccn1", "enthalpy_of_homolysis_kcal_per_mol": 111.9}
{"bond": "C-H", "radicals_formed": "Oc1cc[c]nc1S + [H] (hydrogen atom)", "enthalpy_of_homolysis_kcal_per_mol": 108.8}
{"bond": "C-S", "radicals_formed": "Oc1[c]nccc1 + [SH] (sulfanyl radical)", "enthalpy_of_homolysis_kcal_per_mol": 84.0}
{"bond": "O-H", "radicals_formed": "[O]c1cccnc1S + [H] (hydrogen atom)", "enthalpy_of_homolysis_kcal_per_mol": 82.7}
{"bond": "S-H", "radicals_formed": "Oc1cccnc1[S] + [H] (hydrogen atom)", "enthalpy_of_homolysis_kcal_per_mol": 78.5}

### Oc1ncccc1Br

{"bond": "C-O", "radicals_formed": "[OH] (hydroxyl radical) + Brc1[c]nccc1", "enthalpy_of_homolysis_kcal_per_mol": 114.7}
{"bond": "C-H", "radicals_formed": "Oc1nc[c]cc1Br + [H] (hydrogen atom)", "enthalpy_of_homolysis_kcal_per_mol": 114.7}
{"bond": "C-H", "radicals_formed": "Oc1ncc[c]c1Br + [H] (hydrogen atom)", "enthalpy_of_homolysis_kcal_per_mol": 113.8}
{"bond": "C-H", "radicals_formed": "Oc1n[c]ccc1Br + [H] (hydrogen atom)", "enthalpy_of_homolysis_kcal_per_mol": 109.2}
{"bond": "O-H", "radicals_formed": "[O]c1ncccc1Br + [H] (hydrogen atom)", "enthalpy_of_homolysis_kcal_per_mol": 95.6}
{"bond": "C-Br", "radicals_formed": "Oc1[c]cccn1 + [Br] (bromine atom)", "enthalpy_of_homolysis_kcal_per_mol": 81.8}